## Electron affinities of radicals, computed (isolated molecules, 298.15 K, ±2 kJ/mol)

| radical | anion | electron affinity (kJ/mol) |
| --- | --- | --- |
| [NH]CC1CN(C=O)CCO1 | [NH-]CC1CN(C=O)CCO1 | 127.4 |
| C=CC(C)[O] | C=CC(C)[O-] | 198.2 |
| C[N]c1ncccc1F | C[N-]c1ncccc1F | 202.0 |
| O=C[CH]C(=O)OCc1ccc([N+](=O)[O-])cc1 | O=C[CH-]C(=O)OCc1ccc([N+](=O)[O-])cc1 | 317.0 |
| [C]#Cc1cnncn1 | [C-]#Cc1cnncn1 | 394.4 |